**Geometry and vibrations, calculated (gas phase, Å, at the energy minimum)**

O=[N+]([O-])[C@H]1N(B(O)O/C=N\O)C[C@H](Sc2ccoc2)CN1C(F)F, C10H13BF2N4O6S

Frequencies (harmonic, cm-1): 15, 26, 37, 44, 49, 58, 65, 77, 81, 91, 97, 114, 136, 152, 180, 185, 244, 255, 272, 277, 296, 324, 330, 350, 370, 415, 442, 446, 499, 512, 520, 538, 570, 573, 609, 619, 649, 651, 690, 725, 753, 756, 787, 815, 818, 846, 864, 877, 883, 890, 902, 956, 958, 964, 996, 1002, 1040, 1058, 1072, 1101, 1103, 1137, 1154, 1182, 1186, 1210, 1227, 1249, 1253, 1262, 1275, 1289, 1316, 1323, 1343, 1354, 1367, 1385, 1385, 1386, 1414, 1429, 1440, 1454, 1460, 1491, 1508, 1517, 1533, 1583, 1620, 1686, 3047, 3061, 3091, 3110, 3112, 3131, 3138, 3249, 3262, 3282, 3295, 3679, 3909
Zero-point energy: 699 kJ/mol
Entropy at 298.15 K (vibrations below 60 cm^-1 counted as 60): 681.4 J/(mol K)
Rotational constants (GHz): 0.364, 0.137, 0.116

37
C10H13BF2N4O6S
H -0.051 -2.346 -5.446
C -0.640 -3.334 -2.493
H 1.492 1.581 0.718
N 0.107 1.167 -0.757
C -1.544 -0.587 -0.260
B 0.915 -0.396 2.450
O -1.509 1.826 1.718
C 0.505 1.141 0.597
H -1.183 0.392 -2.157
H 0.391 -1.507 -0.482
C -1.479 -2.263 -2.476
C -1.363 -1.657 -3.777
H 0.624 -2.338 2.604
H 2.156 -0.281 4.769
H -2.190 -0.304 0.570
N 0.398 -0.163 1.147
C -0.462 -2.403 -4.455
C 0.537 2.279 -1.507
H 1.508 2.633 -1.166
H -1.998 1.408 -0.959
N -0.369 2.150 1.438
O 0.955 -1.590 3.098
C -1.227 0.650 -1.103
H -1.895 -0.796 -4.143
H -0.416 -4.092 -1.765
N 2.396 1.733 4.903
H 1.656 2.736 3.437
O -0.011 -3.433 -3.685
F 0.606 1.941 -2.813
O 2.162 2.923 4.243
C 2.012 0.681 4.305
O 0.160 3.217 1.704
F -0.341 3.319 -1.444
S -2.536 -1.818 -1.153
H -0.521 -2.025 0.941
O 1.418 0.726 3.076
C -0.266 -1.168 0.321

O=[N+]([O-])[C@H]1N(B(O)O/C=N\O)C[C@@H](Sc2ccoc2)CN1C(F)F, C10H13BF2N4O6S

Frequencies (harmonic, cm-1): 24, 32, 37, 44, 51, 64, 71, 73, 85, 91, 101, 124, 150, 168, 190, 206, 254, 261, 282, 295, 319, 323, 336, 362, 382, 416, 442, 465, 506, 509, 540, 572, 602, 618, 625, 646, 658, 676, 687, 694, 756, 757, 793, 808, 820, 845, 867, 883, 896, 900, 915, 921, 946, 958, 999, 1027, 1043, 1046, 1073, 1100, 1116, 1122, 1168, 1187, 1208, 1215, 1226, 1246, 1248, 1253, 1282, 1309, 1314, 1318, 1333, 1350, 1359, 1379, 1384, 1386, 1391, 1420, 1423, 1452, 1458, 1500, 1510, 1521, 1533, 1585, 1624, 1716, 3032, 3035, 3077, 3091, 3137, 3140, 3151, 3216, 3257, 3283, 3291, 3716, 3841
Zero-point energy: 701 kJ/mol
Entropy at 298.15 K (vibrations below 60 cm^-1 counted as 60): 673.0 J/(mol K)
Rotational constants (GHz): 0.238, 0.189, 0.119

37
C10H13BF2N4O6S
C 0.671 -2.267 3.177
N 1.317 -2.393 0.182
C 1.246 -1.130 1.129
O 3.630 1.595 -2.588
O -4.340 2.849 -1.173
H 2.261 -1.124 1.526
H -2.192 0.466 1.716
C -1.099 -1.415 1.729
H 0.030 1.204 1.897
H -1.259 -2.239 1.028
O 0.607 -2.442 -0.803
H -3.116 4.169 -2.192
H 3.432 -1.619 -2.503
H -5.041 1.161 -0.195
C -2.927 1.141 -0.909
C -3.151 3.194 -1.744
O 1.137 1.412 -1.563
H 1.749 -2.298 3.305
H 1.834 1.707 -2.164
C -2.249 2.193 -1.621
B 1.574 0.391 -0.790
H -1.234 2.174 -1.978
N 0.303 -1.372 2.157
C -4.185 1.601 -0.674
O 2.066 -3.272 0.574
O 2.715 -0.372 -1.043
H 4.084 2.098 -3.268
C -1.481 -0.068 1.087
N 0.879 0.022 0.391
C -0.236 0.793 0.921
N 3.805 0.269 -3.038
H -0.425 1.622 0.246
S -2.321 -0.444 -0.485
H -1.703 -1.607 2.611
F 0.083 -1.891 4.340
F 0.223 -3.531 2.947
C 3.311 -0.580 -2.229